Reaction enthalpies from bond strengths (computed, gas phase, 298.15 K, bond dissociation enthalpies in kcal/mol, machine-learned potential, ±0.5 kcal/mol):

CC(C)(C)C1CC(O)CN1 + water (O) → tert-butanol (CC(C)(C)O) + OC1CCNC1
Broken: C-C in CC(C)(C)C1CC(O)CN1 79.5, O-H in water (O) 118.6
Formed: C-O in tert-butanol (CC(C)(C)O) 96.1, C-H in OC1CCNC1 91.0
ΔH = 198.1 - 187.1 = 11.0 kcal/mol